Calculated vibrations (isolated molecules, harmonic)

CC(C)[C@@H](CO)CS(C)(=O)=O, C7H16O3S

Harmonic vibrations (cm^-1): 34, 59, 98, 133, 154, 201, 204, 211, 232, 267, 269, 323, 356, 376, 396, 425, 434, 502, 528, 549, 640, 753, 767, 799, 883, 911, 934, 950, 973, 977, 982, 1002, 1073, 1110, 1135, 1164, 1167, 1194, 1209, 1251, 1270, 1322, 1352, 1355, 1362, 1373, 1386, 1407, 1412, 1426, 1432, 1450, 1463, 1464, 1493, 1504, 1512, 1522, 1533, 3024, 3027, 3033, 3041, 3060, 3061, 3064, 3100, 3107, 3114, 3118, 3130, 3135, 3168, 3176, 3773
Zero-point energy: 614.8 kJ/mol
Entropy at 298.15 K (vibrations below 60 cm^-1 counted as 60): 469.9 J/(mol K)
Rotational constants (GHz): 1.564, 0.612, 0.524

O=S(=O)(CO)NCO, C2H7NO4S

Harmonic vibrations (cm^-1): 91, 116, 188, 208, 260, 287, 376, 424, 479, 491, 517, 565, 615, 660, 767, 847, 955, 1040, 1085, 1098, 1104, 1184, 1195, 1266, 1334, 1389, 1407, 1423, 1458, 1468, 1480, 1516, 3063, 3082, 3150, 3153, 3582, 3726, 3780
Zero-point energy: 304.0 kJ/mol
Entropy at 298.15 K (vibrations below 60 cm^-1 counted as 60): 376.1 J/(mol K)
Rotational constants (GHz): 2.460, 1.608, 1.253

C[Si](C)(C)C(=O)c1scnc1C(=O)Oc1ccncn1, C12H13N3O3SSi

Harmonic vibrations (cm^-1): 27, 32, 36, 38, 56, 78, 101, 115, 133, 140, 146, 162, 168, 172, 187, 210, 217, 234, 253, 276, 290, 372, 386, 400, 442, 502, 539, 567, 585, 599, 633, 645, 680, 689, 693, 705, 715, 760, 769, 780, 792, 813, 828, 839, 843, 871, 876, 876, 901, 902, 974, 981, 1010, 1020, 1083, 1183, 1185, 1196, 1227, 1280, 1285, 1289, 1297, 1300, 1332, 1371, 1420, 1453, 1455, 1462, 1464, 1466, 1476, 1486, 1500, 1538, 1612, 1632, 1654, 1788, 3025, 3029, 3035, 3097, 3108, 3113, 3125, 3132, 3144, 3189, 3200, 3229, 3232
Zero-point energy: 623.0 kJ/mol
Entropy at 298.15 K (vibrations below 60 cm^-1 counted as 60): 632.9 J/(mol K)
Rotational constants (GHz): 0.438, 0.203, 0.153

CC(=O)N[C@@H]1CC[C@@H](F)CCC[C@@H]1Oc1ncnn1C(F)F, C13H19F3N4O2

Harmonic vibrations (cm^-1): 16, 24, 34, 45, 49, 55, 62, 72, 90, 107, 134, 165, 179, 215, 231, 240, 259, 290, 319, 331, 354, 372, 392, 407, 457, 467, 481, 487, 536, 572, 594, 614, 629, 662, 663, 694, 724, 746, 782, 799, 822, 844, 884, 909, 924, 956, 959, 974, 982, 994, 1020, 1050, 1059, 1062, 1071, 1111, 1114, 1123, 1125, 1138, 1156, 1178, 1184, 1222, 1232, 1234, 1240, 1269, 1282, 1286, 1318, 1321, 1335, 1343, 1360, 1370, 1384, 1388, 1395, 1403, 1406, 1415, 1421, 1424, 1428, 1431, 1460, 1479, 1484, 1492, 1495, 1500, 1511, 1527, 1544, 1561, 1622, 1744, 3035, 3038, 3039, 3057, 3057, 3063, 3070, 3075, 3081, 3085, 3094, 3106, 3109, 3121, 3138, 3153, 3167, 3275, 3634
Zero-point energy: 877.6 kJ/mol
Entropy at 298.15 K (vibrations below 60 cm^-1 counted as 60): 640.9 J/(mol K)
Rotational constants (GHz): 0.299, 0.246, 0.179

CC(=O)N[C@@H]1CC[C@H](F)CCC[C@@H]1Oc1ncnn1C(F)F, C13H19F3N4O2

Harmonic vibrations (cm^-1): 19, 31, 44, 54, 59, 68, 86, 94, 108, 114, 126, 143, 175, 203, 234, 249, 271, 290, 321, 326, 346, 390, 398, 423, 444, 467, 486, 488, 540, 549, 570, 611, 640, 666, 668, 680, 744, 752, 810, 819, 834, 868, 878, 904, 914, 959, 963, 980, 984, 998, 1018, 1044, 1058, 1062, 1069, 1105, 1113, 1127, 1137, 1141, 1161, 1167, 1182, 1203, 1234, 1244, 1258, 1281, 1283, 1298, 1308, 1323, 1339, 1345, 1357, 1365, 1373, 1387, 1389, 1392, 1408, 1410, 1423, 1425, 1434, 1439, 1464, 1481, 1487, 1491, 1497, 1498, 1506, 1530, 1560, 1579, 1614, 1734, 3034, 3038, 3044, 3046, 3055, 3056, 3066, 3076, 3080, 3086, 3092, 3101, 3116, 3130, 3142, 3146, 3163, 3276, 3542
Zero-point energy: 878.2 kJ/mol
Entropy at 298.15 K (vibrations below 60 cm^-1 counted as 60): 634.9 J/(mol K)
Rotational constants (GHz): 0.354, 0.208, 0.146

CC(=O)N[C@@H]1CC[C@H](F)CCC[C@H]1Oc1ncnn1C(F)F, C13H19F3N4O2

Harmonic vibrations (cm^-1): 17, 32, 35, 52, 57, 60, 71, 91, 102, 112, 132, 162, 199, 201, 215, 244, 281, 288, 328, 330, 354, 384, 412, 417, 451, 473, 485, 496, 516, 557, 561, 576, 615, 656, 665, 684, 748, 757, 787, 815, 844, 869, 888, 905, 921, 946, 962, 976, 985, 1005, 1013, 1052, 1060, 1063, 1086, 1119, 1125, 1128, 1139, 1144, 1149, 1160, 1182, 1202, 1235, 1242, 1258, 1273, 1281, 1286, 1301, 1322, 1327, 1348, 1361, 1367, 1372, 1384, 1389, 1403, 1405, 1412, 1421, 1424, 1426, 1436, 1463, 1480, 1483, 1489, 1494, 1496, 1510, 1523, 1559, 1571, 1613, 1736, 3030, 3037, 3049, 3051, 3055, 3059, 3065, 3075, 3084, 3090, 3092, 3097, 3105, 3116, 3140, 3146, 3162, 3274, 3585
Zero-point energy: 877.7 kJ/mol
Entropy at 298.15 K (vibrations below 60 cm^-1 counted as 60): 636.6 J/(mol K)
Rotational constants (GHz): 0.398, 0.188, 0.152